Calculated bond strengths (isolated molecules, 298.15 K, machine-learned potential, ±0.02 eV)

COC(=O)CC(C)(C)Cl

bond: radicals formed, bond dissociation enthalpy (eV)
C-O: [CH3] + CC(C)(Cl)CC([O])=O, 3.832
C-O: C[O] + CC(C)(Cl)C[C]=O, 4.342
C-C: CO[C]=O + [CH2]C(C)(C)Cl, 4.007
C-C: [CH2]C(=O)OC + C[C](C)Cl, 3.582
C-C: COC(=O)C[C](C)Cl + [CH3], 3.822
C-Cl: COC(=O)C[C](C)C + [Cl], 3.645
C-H: [CH2]OC(=O)CC(C)(C)Cl + [H], 4.318
C-H: COC(=O)[CH]C(C)(C)Cl + [H], 4.172
C-H: [CH2]C(C)(Cl)CC(=O)OC + [H], 4.435

COC(=O)CC(C)(C)NC(C)=O

C-O: [CH3] + CC(=O)NC(C)(C)CC([O])=O, 3.806
C-O: C[O] + CC(=O)NC(C)(C)C[C]=O, 4.357
C-C: CO[C]=O + [CH2]C(C)(C)NC(C)=O, 4.182
C-C: [CH2]C(=O)OC + C[C](C)NC(C)=O, 3.560
C-C: COC(=O)C[C](C)NC(C)=O + [CH3], 3.659
C-N: COC(=O)C[C](C)C + CC([NH])=O, 4.129
C-N: COC(=O)CC(C)(C)[NH] + C[C]=O, 4.201
C-C: COC(=O)CC(C)(C)N[C]=O + [CH3], 3.799
C-H: [CH2]OC(=O)CC(C)(C)NC(C)=O + [H], 4.327
C-H: COC(=O)[CH]C(C)(C)NC(C)=O + [H], 4.159
C-H: [CH2]C(C)(CC(=O)OC)NC(C)=O + [H], 4.472
N-H: COC(=O)CC(C)(C)[N]C(C)=O + [H], 4.654
C-H: [CH2]C(=O)NC(C)(C)CC(=O)OC + [H], 4.280

COC(=O)CC(C)(C)O

C-O: [CH3] + CC(C)(O)CC([O])=O, 3.872
C-O: C[O] + CC(C)(O)C[C]=O, 4.396
C-C: CO[C]=O + [CH2]C(C)(C)O, 4.191
C-C: [CH2]C(=O)OC + C[C](C)O, 3.659
C-C: COC(=O)C[C](C)O + [CH3], 3.706
C-O: COC(=O)C[C](C)C + [OH], 4.257
C-H: [CH2]OC(=O)CC(C)(C)O + [H], 4.325
C-H: COC(=O)[CH]C(C)(C)O + [H], 4.167
C-H: [CH2]C(C)(O)CC(=O)OC + [H], 4.463
O-H: COC(=O)CC(C)(C)[O] + [H], 4.742

COC(=O)CC(C)(C)OC

C-O: [CH3] + COC(C)(C)CC([O])=O, 3.791
C-O: C[O] + COC(C)(C)C[C]=O, 4.346
C-C: CO[C]=O + [CH2]C(C)(C)OC, 4.058
C-C: [CH2]C(=O)OC + CO[C](C)C, 3.511
C-C: CO[C](C)CC(=O)OC + [CH3], 3.679
C-O: COC(=O)C[C](C)C + C[O], 3.663
C-O: COC(=O)CC(C)(C)[O] + [CH3], 3.589
C-H: [CH2]OC(=O)CC(C)(C)OC + [H], 4.311
C-H: COC(=O)[CH]C(C)(C)OC + [H], 4.123
C-H: [CH2]C(C)(CC(=O)OC)OC + [H], 4.432
C-H: [CH2]OC(C)(C)CC(=O)OC + [H], 4.145

COC(=O)CC(C)(C)OC(C)=O

C-O: [CH3] + CC(=O)OC(C)(C)CC([O])=O, 3.788
C-O: C[O] + CC(=O)OC(C)(C)C[C]=O, 4.359
C-C: CO[C]=O + [CH2]C(C)(C)OC(C)=O, 4.070
C-C: [CH2]C(=O)OC + C[C](C)OC(C)=O, 3.660
C-C: COC(=O)C[C](C)OC(C)=O + [CH3], 3.851
C-O: COC(=O)C[C](C)C + CC([O])=O, 3.809
C-O: COC(=O)CC(C)(C)[O] + C[C]=O, 4.296
C-C: COC(=O)CC(C)(C)O[C]=O + [CH3], 4.012
C-H: [CH2]OC(=O)CC(C)(C)OC(C)=O + [H], 4.307
C-H: COC(=O)[CH]C(C)(C)OC(C)=O + [H], 4.150
C-H: [CH2]C(C)(CC(=O)OC)OC(C)=O + [H], 4.495
C-H: [CH2]C(=O)OC(C)(C)CC(=O)OC + [H], 4.282

COC(=O)CC(C)(C)S

C-O: [CH3] + CC(C)(S)CC([O])=O, 3.836
C-O: C[O] + CC(C)(S)C[C]=O, 4.360
C-C: CO[C]=O + [CH2]C(C)(C)S, 4.014
C-C: [CH2]C(=O)OC + C[C](C)S, 3.447
C-C: COC(=O)C[C](C)S + [CH3], 3.635
C-S: COC(=O)C[C](C)C + [SH], 3.157
C-H: [CH2]OC(=O)CC(C)(C)S + [H], 4.315
C-H: COC(=O)[CH]C(C)(C)S + [H], 4.061
C-H: [CH2]C(C)(S)CC(=O)OC + [H], 4.372
S-H: COC(=O)CC(C)(C)[S] + [H], 3.824

COC(=O)CC(C)(C)S(C)(=O)=O

C-O: [CH3] + CC(C)(CC([O])=O)S(C)(=O)=O, 3.836
C-O: C[O] + CC(C)(C[C]=O)S(C)(=O)=O, 4.348
C-C: CO[C]=O + [CH2]C(C)(C)S(C)(=O)=O, 3.983
C-C: [CH2]C(=O)OC + C[C](C)S(C)(=O)=O, 3.578
C-C: COC(=O)C[C](C)S(C)(=O)=O + [CH3], 3.833
C-S: COC(=O)C[C](C)C + C[S](=O)=O, 3.005
C-S: COC(=O)CC(C)(C)[S](=O)=O + [CH3], 3.013
C-H: [CH2]OC(=O)CC(C)(C)S(C)(=O)=O + [H], 4.320
C-H: COC(=O)[CH]C(C)(C)S(C)(=O)=O + [H], 4.097
C-H: [CH2]C(C)(CC(=O)OC)S(C)(=O)=O + [H], 4.407
C-H: [CH2]S(=O)(=O)C(C)(C)CC(=O)OC + [H], 4.522

COC(C)(C)CC#N

C-O: [CH3] + CC(C)([O])CC#N, 3.613
C-O: C[O] + C[C](C)CC#N, 3.735
C-C: CO[C](C)CC#N + [CH3], 3.762
C-C: CO[C](C)C + [CH2]C#N, 3.453
C-C: [CH2]C(C)(C)OC + [C]#N, 5.300
C-H: [CH2]OC(C)(C)CC#N + [H], 4.163
C-H: [CH2]C(C)(CC#N)OC + [H], 4.470
C-H: COC(C)(C)[CH]C#N + [H], 4.074